## Calculated conformers of CN(CCF)C(=O)Cc1ccc(C(F)(F)F)cc1 (isolated molecules, atoms numbered as in the SMILES, hydrogens last, ±0.4 kJ/mol)

conformer,shape,ΔE (kJ/mol)
1,C1-N2-C3-C4 85°; N2-C3-C4-F5 -64°; C1-N2-C6-O7 -169°; N2-C6-C8-C9 -79°; C6-C8-C9-C10 132°,0.00
2,C1-N2-C3-C4 90°; N2-C3-C4-F5 -64°; C1-N2-C6-O7 -171°; N2-C6-C8-C9 -73°; C6-C8-C9-C10 144°,0.25
3,C1-N2-C3-C4 97°; N2-C3-C4-F5 -63°; C1-N2-C6-O7 -179°; N2-C6-C8-C9 72°; C6-C8-C9-C10 40°,0.44
4,C1-N2-C3-C4 73°; N2-C3-C4-F5 -68°; C1-N2-C6-O7 0°; N2-C6-C8-C9 77°; C6-C8-C9-C10 -131°,3.66
5,C1-N2-C3-C4 83°; N2-C3-C4-F5 68°; C1-N2-C6-O7 1°; N2-C6-C8-C9 -81°; C6-C8-C9-C10 135°,3.96